Bond dissociation enthalpies (computed, isolated molecules, 298.15 K, from a machine-learned potential, ±2 kJ/mol)

CCc1cc2ccc(O)cc2o1

| bond | radicals formed | bond dissociation enthalpy (kJ/mol) |
| --- | --- | --- |
| C-C | [CH3] + [CH2]c1cc2ccc(O)cc2o1 | 309 |
| C-C | [CH2]C + Oc1ccc2c[c]oc2c1 | 470 |
| C-O | CCc1cc2cc[c]cc2o1 + [OH] | 463 |
| C-H | [CH2]Cc1cc2ccc(O)cc2o1 + [H] | 428 |
| C-H | C[CH]c1cc2ccc(O)cc2o1 + [H] | 350 |
| C-H | CCc1[c]c2ccc(O)cc2o1 + [H] | 502 |
| C-H | CCc1cc2[c]cc(O)cc2o1 + [H] | 474 |
| C-H | CCc1cc2c[c]c(O)cc2o1 + [H] | 476 |
| O-H | CCc1cc2ccc([O])cc2o1 + [H] | 346 |
| C-H | CCc1cc2ccc(O)[c]c2o1 + [H] | 484 |

CCc1cc2ccc(S)cc2o1

| bond | radicals formed | bond dissociation enthalpy (kJ/mol) |
| --- | --- | --- |
| C-C | [CH3] + [CH2]c1cc2ccc(S)cc2o1 | 309 |
| C-C | [CH2]C + Sc1ccc2c[c]oc2c1 | 470 |
| C-S | CCc1cc2cc[c]cc2o1 + [SH] | 366 |
| C-H | [CH2]Cc1cc2ccc(S)cc2o1 + [H] | 428 |
| C-H | C[CH]c1cc2ccc(S)cc2o1 + [H] | 349 |
| C-H | CCc1[c]c2ccc(S)cc2o1 + [H] | 503 |
| C-H | CCc1cc2[c]cc(S)cc2o1 + [H] | 474 |
| C-H | CCc1cc2c[c]c(S)cc2o1 + [H] | 474 |
| S-H | CCc1cc2ccc([S])cc2o1 + [H] | 326 |
| C-H | CCc1cc2ccc(S)[c]c2o1 + [H] | 481 |

CCc1cc2ccccc2o1

| bond | radicals formed | bond dissociation enthalpy (kJ/mol) |
| --- | --- | --- |
| C-C | [CH3] + [CH2]c1cc2ccccc2o1 | 311 |
| C-C | [CH2]C + [c]1cc2ccccc2o1 | 469 |
| C-H | [CH2]Cc1cc2ccccc2o1 + [H] | 428 |
| C-H | C[CH]c1cc2ccccc2o1 + [H] | 351 |
| C-H | CCc1[c]c2ccccc2o1 + [H] | 501 |
| C-H | CCc1cc2[c]cccc2o1 + [H] | 474 |
| C-H | CCc1cc2c[c]ccc2o1 + [H] | 473 |
| C-H | CCc1cc2cc[c]cc2o1 + [H] | 472 |
| C-H | CCc1cc2ccc[c]c2o1 + [H] | 480 |

CCc1ccc2cc(-c3ccccc3)oc2c1

| bond | radicals formed | bond dissociation enthalpy (kJ/mol) |
| --- | --- | --- |
| C-C | [CH3] + [CH2]c1ccc2cc(-c3ccccc3)oc2c1 | 318 |
| C-C | [CH2]C + [c]1ccc2cc(-c3ccccc3)oc2c1 | 429 |
| C-C | CCc1ccc2c[c]oc2c1 + [c]1ccccc1 | 535 |
| C-H | [CH2]Cc1ccc2cc(-c3ccccc3)oc2c1 + [H] | 425 |
| C-H | C[CH]c1ccc2cc(-c3ccccc3)oc2c1 + [H] | 359 |
| C-H | CCc1[c]cc2cc(-c3ccccc3)oc2c1 + [H] | 473 |
| C-H | CCc1c[c]c2cc(-c3ccccc3)oc2c1 + [H] | 474 |
| C-H | CCc1ccc2[c]c(-c3ccccc3)oc2c1 + [H] | 501 |
| C-H | CCc1ccc2cc(-c3[c]cccc3)oc2c1 + [H] | 472 |
| C-H | CCc1ccc2cc(-c3c[c]ccc3)oc2c1 + [H] | 472 |
| C-H | CCc1ccc2cc(-c3cc[c]cc3)oc2c1 + [H] | 473 |
| C-H | CCc1[c]c2oc(-c3ccccc3)cc2cc1 + [H] | 481 |

CCc1ccc2cc(Br)oc2c1

| bond | radicals formed | bond dissociation enthalpy (kJ/mol) |
| --- | --- | --- |
| C-C | [CH3] + [CH2]c1ccc2cc(Br)oc2c1 | 321 |
| C-C | [CH2]C + Brc1cc2cc[c]cc2o1 | 429 |
| C-Br | CCc1ccc2c[c]oc2c1 + [Br] | 360 |
| C-H | [CH2]Cc1ccc2cc(Br)oc2c1 + [H] | 425 |
| C-H | C[CH]c1ccc2cc(Br)oc2c1 + [H] | 362 |
| C-H | CCc1[c]cc2cc(Br)oc2c1 + [H] | 473 |
| C-H | CCc1c[c]c2cc(Br)oc2c1 + [H] | 475 |
| C-H | CCc1ccc2[c]c(Br)oc2c1 + [H] | 507 |
| C-H | CCc1[c]c2oc(Br)cc2cc1 + [H] | 482 |

CCc1ccc2cc(C(=O)O)oc2c1

| bond | radicals formed | bond dissociation enthalpy (kJ/mol) |
| --- | --- | --- |
| C-C | [CH3] + [CH2]c1ccc2cc(C(=O)O)oc2c1 | 320 |
| C-C | [CH2]C + O=C(O)c1cc2cc[c]cc2o1 | 430 |
| C-C | CCc1ccc2c[c]oc2c1 + O=[C]O | 468 |
| C-O | CCc1ccc2cc([C]=O)oc2c1 + [OH] | 454 |
| C-H | [CH2]Cc1ccc2cc(C(=O)O)oc2c1 + [H] | 426 |
| C-H | C[CH]c1ccc2cc(C(=O)O)oc2c1 + [H] | 360 |
| C-H | CCc1[c]cc2cc(C(=O)O)oc2c1 + [H] | 474 |
| C-H | CCc1c[c]c2cc(C(=O)O)oc2c1 + [H] | 475 |
| C-H | CCc1ccc2[c]c(C(=O)O)oc2c1 + [H] | 506 |
| O-H | CCc1ccc2cc(C([O])=O)oc2c1 + [H] | 462 |
| C-H | CCc1[c]c2oc(C(=O)O)cc2cc1 + [H] | 482 |

CCc1ccc2cc(C(N)=O)oc2c1

| bond | radicals formed | bond dissociation enthalpy (kJ/mol) |
| --- | --- | --- |
| C-C | [CH3] + [CH2]c1ccc2cc(C(N)=O)oc2c1 | 320 |
| C-C | [CH2]C + NC(=O)c1cc2cc[c]cc2o1 | 430 |
| C-C | CCc1ccc2c[c]oc2c1 + N[C]=O | 459 |
| C-N | CCc1ccc2cc([C]=O)oc2c1 + [NH2] | 423 |
| C-H | [CH2]Cc1ccc2cc(C(N)=O)oc2c1 + [H] | 426 |
| C-H | C[CH]c1ccc2cc(C(N)=O)oc2c1 + [H] | 360 |
| C-H | CCc1[c]cc2cc(C(N)=O)oc2c1 + [H] | 474 |
| C-H | CCc1c[c]c2cc(C(N)=O)oc2c1 + [H] | 475 |
| C-H | CCc1ccc2[c]c(C(N)=O)oc2c1 + [H] | 508 |
| N-H | CCc1ccc2cc(C([NH])=O)oc2c1 + [H] | 474 |
| C-H | CCc1[c]c2oc(C(N)=O)cc2cc1 + [H] | 481 |

CCc1ccc2cc(CO)oc2c1

| bond | radicals formed | bond dissociation enthalpy (kJ/mol) |
| --- | --- | --- |
| C-C | [CH3] + [CH2]c1ccc2cc(CO)oc2c1 | 321 |
| C-C | [CH2]C + OCc1cc2cc[c]cc2o1 | 429 |
| C-C | CCc1ccc2c[c]oc2c1 + [CH2]O | 452 |
| C-O | [CH2]c1cc2ccc(CC)cc2o1 + [OH] | 322 |
| C-H | [CH2]Cc1ccc2cc(CO)oc2c1 + [H] | 425 |
| C-H | C[CH]c1ccc2cc(CO)oc2c1 + [H] | 362 |
| C-H | CCc1[c]cc2cc(CO)oc2c1 + [H] | 473 |
| C-H | CCc1c[c]c2cc(CO)oc2c1 + [H] | 474 |
| C-H | CCc1ccc2[c]c(CO)oc2c1 + [H] | 503 |
| C-H | CCc1ccc2cc([CH]O)oc2c1 + [H] | 334 |
| O-H | CCc1ccc2cc(C[O])oc2c1 + [H] | 444 |
| C-H | CCc1[c]c2oc(CO)cc2cc1 + [H] | 481 |